# Conformers of COC(=O)[C@@H]1CS[C@@H]2Oc3oncc3[C@H]21 (computed, gas phase, atoms numbered as in the SMILES, hydrogens last, ±0.4 kJ/mol)

conformer: shape, relative energy (kJ/mol)
1: C1-O2-C3-O4 0°; O2-C3-C5-C6 -58°, 0.0
2: C1-O2-C3-O4 0°; O2-C3-C5-C6 -174°, 0.4
3: C1-O2-C3-O4 0°; O2-C3-C5-C6 63°, 3.9